**Conformers of NCc1cocc1N (calculated, gas phase, atoms numbered as in the SMILES, hydrogens last, from a machine-learned potential, ±0.004 eV)**

conformer  shape                                                  ΔE (eV)
1          H9-N1-C2-C3 178°; N1-C2-C3-C4 125°; C6-C7-N8-H15 -20°  0.000
2          H9-N1-C2-C3 53°; N1-C2-C3-C4 112°; C6-C7-N8-H15 131°   0.093
3          H9-N1-C2-C3 164°; N1-C2-C3-C4 94°; C6-C7-N8-H15 -14°   0.193